Bonds broken and formed, computed (isolated molecules, 298.15 K, bond dissociation enthalpies in kJ/mol, ±2 kJ/mol)

N#Cc1ccc(COCCCl)cc1 + hydrogen bromide, Br -> N#Cc1ccc(COCCBr)cc1 + hydrogen chloride, Cl: ΔH -9.7 kJ/mol
  broken: C-Cl in N#Cc1ccc(COCCCl)cc1 355.1, Br-H in hydrogen bromide, Br 364.7
  formed: C-Br in N#Cc1ccc(COCCBr)cc1 298.4, Cl-H in hydrogen chloride, Cl 431.1

CC(=O)NC1CCN(C)C(=O)C1 + hydrogen chloride, Cl -> chloromethane, CCl + CC(=O)NC1CCNC(=O)C1: ΔH 16.8 kJ/mol
  broken: C-N in CC(=O)NC1CCN(C)C(=O)C1 383.2, Cl-H in hydrogen chloride, Cl 431.1
  formed: C-Cl in chloromethane, CCl 349.7, N-H in CC(=O)NC1CCNC(=O)C1 447.8